Bond dissociation enthalpies (computed, gas phase, 298.15 K, machine-learned potential, ±2 kJ/mol)

O=C(NCCl)c1cccc(C(F)(F)F)c1:

bond: radicals formed | bond dissociation enthalpy (kJ/mol)
C-F: O=C(NCCl)c1cccc([C](F)F)c1 + [F] (fluorine atom) | 498
C-H: O=C(NCCl)c1cc[c]c(C(F)(F)F)c1 + [H] (hydrogen atom) | 479
C-H: O=C(NCCl)c1c[c]cc(C(F)(F)F)c1 + [H] (hydrogen atom) | 475
C-H: O=C(NCCl)c1[c]c(C(F)(F)F)ccc1 + [H] (hydrogen atom) | 468
C-H: O=C(NCCl)c1[c]ccc(C(F)(F)F)c1 + [H] (hydrogen atom) | 466
C-C: O=C(NCCl)c1c[c]ccc1 + F[C](F)F | 460
N-H: O=C([N]CCl)c1cccc(C(F)(F)F)c1 + [H] (hydrogen atom) | 455
C-C: O=[C]NCCl + FC(F)(F)c1c[c]ccc1 | 426
C-N: O=[C]c1cccc(C(F)(F)F)c1 + [NH]CCl | 401
C-H: O=C(N[CH]Cl)c1cccc(C(F)(F)F)c1 + [H] (hydrogen atom) | 395
C-N: [NH]C(=O)c1cccc(C(F)(F)F)c1 + [CH2]Cl | 390
C-Cl: [CH2]NC(=O)c1cccc(C(F)(F)F)c1 + [Cl] (chlorine atom) | 323

O=C(NCCl)c1cccc(CO)c1:

C-H: O=C(NCCl)c1c[c]cc(CO)c1 + [H] (hydrogen atom) | 473
C-H: O=C(NCCl)c1cc[c]c(CO)c1 + [H] (hydrogen atom) | 472
C-H: O=C(NCCl)c1[c]c(CO)ccc1 + [H] (hydrogen atom) | 466
C-H: O=C(NCCl)c1[c]ccc(CO)c1 + [H] (hydrogen atom) | 464
N-H: O=C([N]CCl)c1cccc(CO)c1 + [H] (hydrogen atom) | 453
O-H: [O]Cc1cccc(C(=O)NCCl)c1 + [H] (hydrogen atom) | 440
C-C: O=[C]NCCl + OCc1c[c]ccc1 | 428
C-C: O=C(NCCl)c1c[c]ccc1 + [CH2]O | 417
C-N: O=[C]c1cccc(CO)c1 + [NH]CCl | 400
C-H: O=C(N[CH]Cl)c1cccc(CO)c1 + [H] (hydrogen atom) | 395
C-N: [NH]C(=O)c1cccc(CO)c1 + [CH2]Cl | 390
C-H: O=C(NCCl)c1cccc([CH]O)c1 + [H] (hydrogen atom) | 347
C-O: [CH2]c1cccc(C(=O)NCCl)c1 + [OH] (hydroxyl radical) | 342
C-Cl: [CH2]NC(=O)c1cccc(CO)c1 + [Cl] (chlorine atom) | 324

O=C(NCCl)c1cccc(S)c1:

C-H: O=C(NCCl)c1cc[c]c(S)c1 + [H] (hydrogen atom) | 475
C-H: O=C(NCCl)c1c[c]cc(S)c1 + [H] (hydrogen atom) | 473
C-H: O=C(NCCl)c1[c]ccc(S)c1 + [H] (hydrogen atom) | 466
C-H: O=C(NCCl)c1[c]c(S)ccc1 + [H] (hydrogen atom) | 466
N-H: O=C([N]CCl)c1cccc(S)c1 + [H] (hydrogen atom) | 455
C-C: O=[C]NCCl + Sc1c[c]ccc1 | 427
C-N: O=[C]c1cccc(S)c1 + [NH]CCl | 400
C-H: O=C(N[CH]Cl)c1cccc(S)c1 + [H] (hydrogen atom) | 395
C-N: [NH]C(=O)c1cccc(S)c1 + [CH2]Cl | 390
C-S: O=C(NCCl)c1c[c]ccc1 + [SH] (sulfanyl radical) | 368
S-H: O=C(NCCl)c1cccc([S])c1 + [H] (hydrogen atom) | 339
C-Cl: [CH2]NC(=O)c1cccc(S)c1 + [Cl] (chlorine atom) | 324

O=C(NCCl)c1cccc([N+](=O)[O-])c1:

C-H: O=C(NCCl)c1cc[c]c([N+](=O)[O-])c1 + [H] (hydrogen atom) | 485
C-H: O=C(NCCl)c1c[c]cc([N+](=O)[O-])c1 + [H] (hydrogen atom) | 476
C-H: O=C(NCCl)c1[c]c([N+](=O)[O-])ccc1 + [H] (hydrogen atom) | 474
C-H: O=C(NCCl)c1[c]ccc([N+](=O)[O-])c1 + [H] (hydrogen atom) | 469
N-H: O=C([N]CCl)c1cccc([N+](=O)[O-])c1 + [H] (hydrogen atom) | 457
C-C: O=[C]NCCl + O=[N+]([O-])c1c[c]ccc1 | 426
C-N: O=[C]c1cccc([N+](=O)[O-])c1 + [NH]CCl | 403
C-H: O=C(N[CH]Cl)c1cccc([N+](=O)[O-])c1 + [H] (hydrogen atom) | 395
C-N: [NH]C(=O)c1cccc([N+](=O)[O-])c1 + [CH2]Cl | 391
C-Cl: [CH2]NC(=O)c1cccc([N+](=O)[O-])c1 + [Cl] (chlorine atom) | 322
C-N: O=C(NCCl)c1c[c]ccc1 + O=[N+][O-] | 304

O=C(NCF)c1cccc(-c2ccccc2)c1:

C-C: O=C(NCF)c1c[c]ccc1 + [c]1ccccc1 (phenyl radical) | 496
C-H: O=C(NCF)c1[c]c(-c2ccccc2)ccc1 + [H] (hydrogen atom) | 478
C-H: O=C(NCF)c1cccc(-c2cc[c]cc2)c1 + [H] (hydrogen atom) | 473
C-H: O=C(NCF)c1c[c]cc(-c2ccccc2)c1 + [H] (hydrogen atom) | 472
C-H: O=C(NCF)c1cc[c]c(-c2ccccc2)c1 + [H] (hydrogen atom) | 472
C-H: O=C(NCF)c1cccc(-c2c[c]ccc2)c1 + [H] (hydrogen atom) | 471
C-H: O=C(NCF)c1cccc(-c2[c]cccc2)c1 + [H] (hydrogen atom) | 470
C-H: O=C(NCF)c1[c]ccc(-c2ccccc2)c1 + [H] (hydrogen atom) | 465
C-F: [CH2]NC(=O)c1cccc(-c2ccccc2)c1 + [F] (fluorine atom) | 454
N-H: O=C([N]CF)c1cccc(-c2ccccc2)c1 + [H] (hydrogen atom) | 451
C-C: O=[C]NCF + [c]1cccc(-c2ccccc2)c1 | 425
C-N: [NH]C(=O)c1cccc(-c2ccccc2)c1 + [CH2]F | 415
C-H: O=C(N[CH]F)c1cccc(-c2ccccc2)c1 + [H] (hydrogen atom) | 412
C-N: O=[C]c1cccc(-c2ccccc2)c1 + [NH]CF | 398

O=C(NCF)c1cccc(Br)c1:

C-H: O=C(NCF)c1cc[c]c(Br)c1 + [H] (hydrogen atom) | 478
C-H: O=C(NCF)c1c[c]cc(Br)c1 + [H] (hydrogen atom) | 473
C-H: O=C(NCF)c1[c]c(Br)ccc1 + [H] (hydrogen atom) | 468
C-H: O=C(NCF)c1[c]ccc(Br)c1 + [H] (hydrogen atom) | 466
C-F: [CH2]NC(=O)c1cccc(Br)c1 + [F] (fluorine atom) | 453
N-H: O=C([N]CF)c1cccc(Br)c1 + [H] (hydrogen atom) | 452
C-C: O=[C]NCF + Brc1c[c]ccc1 | 422
C-N: [NH]C(=O)c1cccc(Br)c1 + [CH2]F | 415
C-H: O=C(N[CH]F)c1cccc(Br)c1 + [H] (hydrogen atom) | 412
C-N: O=[C]c1cccc(Br)c1 + [NH]CF | 398
C-Br: O=C(NCF)c1c[c]ccc1 + [Br] (bromine atom) | 342

O=C(NCF)c1cccc(CO)c1:

C-H: O=C(NCF)c1cc[c]c(CO)c1 + [H] (hydrogen atom) | 474
C-H: O=C(NCF)c1c[c]cc(CO)c1 + [H] (hydrogen atom) | 472
C-H: O=C(NCF)c1[c]c(CO)ccc1 + [H] (hydrogen atom) | 457
C-H: O=C(NCF)c1[c]ccc(CO)c1 + [H] (hydrogen atom) | 455
C-F: [CH2]NC(=O)c1cccc(CO)c1 + [F] (fluorine atom) | 445
N-H: O=C([N]CF)c1cccc(CO)c1 + [H] (hydrogen atom) | 443
O-H: [O]Cc1cccc(C(=O)NCF)c1 + [H] (hydrogen atom) | 440
C-C: O=[C]NCF + OCc1c[c]ccc1 | 416
C-C: O=C(NCF)c1c[c]ccc1 + [CH2]O | 408
C-N: [NH]C(=O)c1cccc(CO)c1 + [CH2]F | 407
C-H: O=C(N[CH]F)c1cccc(CO)c1 + [H] (hydrogen atom) | 403
C-N: O=[C]c1cccc(CO)c1 + [NH]CF | 389
C-H: O=C(NCF)c1cccc([CH]O)c1 + [H] (hydrogen atom) | 338
C-O: [CH2]c1cccc(C(=O)NCF)c1 + [OH] (hydroxyl radical) | 333

O=C(NCF)c1cccc(Cl)c1:

C-H: O=C(NCF)c1cc[c]c(Cl)c1 + [H] (hydrogen atom) | 480
C-H: O=C(NCF)c1c[c]cc(Cl)c1 + [H] (hydrogen atom) | 474
C-H: O=C(NCF)c1[c]c(Cl)ccc1 + [H] (hydrogen atom) | 470
C-H: O=C(NCF)c1[c]ccc(Cl)c1 + [H] (hydrogen atom) | 466
C-F: [CH2]NC(=O)c1cccc(Cl)c1 + [F] (fluorine atom) | 453
N-H: O=C([N]CF)c1cccc(Cl)c1 + [H] (hydrogen atom) | 452
C-C: O=[C]NCF + Clc1c[c]ccc1 | 423
C-N: [NH]C(=O)c1cccc(Cl)c1 + [CH2]F | 415
C-H: O=C(N[CH]F)c1cccc(Cl)c1 + [H] (hydrogen atom) | 412
C-Cl: O=C(NCF)c1c[c]ccc1 + [Cl] (chlorine atom) | 404
C-N: O=[C]c1cccc(Cl)c1 + [NH]CF | 398